Proton affinities, calculated (gas phase, 298.15 K, ±0.6 kcal/mol):

**N#CCc1cccc(Cc2ccccc2)c1**

ion formed: atom | proton affinity (kcal/mol)
- [NH+]#CCc1cccc(Cc2ccccc2)c1: N | 194.9

**N#Cc1cccc(-c2ccc(F)cc2)c1**

- [NH+]#Cc1cccc(-c2ccc(F)cc2)c1: N | 194.9

**N#Cc1cccc(-c2ccccc2)c1**

- [NH+]#Cc1cccc(-c2ccccc2)c1: N | 196.4

**N#Cc1cccc(C(N)=O)c1**

- N#Cc1cccc(C(N)=[OH+])c1: O | 203.8
- [NH+]#Cc1cccc(C(N)=O)c1: N | 193.0

**N#Cc1cccc(C2CC2)c1**

- [NH+]#Cc1cccc(C2CC2)c1: N | 197.1